**Bond lengths and angles (computed, isolated molecules, atoms numbered as in the SMILES, hydrogens last)**

**CC(C)(C)C[C@@](C)(CNO)c1ccnnn1**

| bond | length (Å) |
| --- | --- |
| C1-C2 | 1.527 |
| C2-C3 | 1.531 |
| C2-C4 | 1.532 |
| C2-C5 | 1.545 |
| C5-C6 | 1.550 |
| C6-C7 | 1.539 |
| C6-C8 | 1.532 |
| C8-N9 | 1.460 |
| N9-O10 | 1.443 |
| C6-C11 | 1.518 |
| C11:C12 | 1.391 |
| C12:C13 | 1.374 |
| C13:N14 | 1.341 |
| N14:N15 | 1.314 |
| N15:N16 | 1.328 |
| N16:C11 | 1.337 |

| angle | value (degrees) |
| --- | --- |
| C1-C2-C3 | 109.5 |
| C1-C2-C4 | 108.4 |
| C1-C2-C5 | 113.2 |
| C3-C2-C4 | 107.4 |
| C3-C2-C5 | 112.1 |
| C4-C2-C5 | 105.9 |
| C2-C5-C6 | 122.9 |
| C5-C6-C7 | 106.2 |
| C5-C6-C8 | 111.2 |
| C5-C6-C11 | 110.4 |
| C7-C6-C8 | 109.3 |
| C7-C6-C11 | 107.5 |
| C8-C6-C11 | 111.9 |
| C6-C8-N9 | 111.9 |

**CP(C)COCCl**

| bond | length (Å) |
| --- | --- |
| C1-P2 | 1.834 |
| P2-C3 | 1.834 |
| P2-C4 | 1.839 |
| C4-O5 | 1.428 |
| O5-C6 | 1.372 |
| C6-Cl7 | 1.810 |

| angle | value (degrees) |
| --- | --- |
| C1-P2-C3 | 99.8 |
| C1-P2-C4 | 99.1 |
| C3-P2-C4 | 99.7 |
| P2-C4-O5 | 112.3 |
| C4-O5-C6 | 113.5 |
| O5-C6-Cl7 | 112.5 |